Geometry of C[C@@H]1C[C@H](C=O)CCC1=O, C8H12O2 (calculated, isolated molecules, Å, at the energy minimum)

Rotational constants (GHz): 2.269, 0.936, 0.720

22
C[C@@H]1C[C@H](C=O)CCC1=O C8H12O2
H 3.3502 0.2177 1.1397
C -1.3556 0.8681 -0.3176
C 0.2189 -1.0065 0.1297
O 2.5239 -1.5426 1.6379
C 2.5019 -0.4877 1.0532
H 1.7856 0.1312 -0.8168
H -2.5096 -1.6124 0.1924
H -1.7460 -2.4657 -1.1545
H 0.5756 -1.9738 -0.2240
O -2.5038 1.1390 -0.0442
H -0.5178 -0.3888 -1.7796
H 1.7083 2.0695 0.7119
H 0.5169 1.2488 1.7101
C 1.3651 -0.0104 0.1882
C -0.2420 1.8866 -0.2024
H -0.6590 2.8141 0.1831
C -0.9243 -0.5158 -0.7684
H -0.1620 -1.1705 1.1412
C 0.8838 1.3553 0.6858
C -2.0846 -1.4919 -0.8029
H -2.8775 -1.1376 -1.4573
H 0.1520 2.0735 -1.2055